Conformers of OCCON[C@@]1(S)CC[C@@H]2CCC[C@@H]21, calculated (gas phase, atoms numbered as in the SMILES, hydrogens last, from a machine-learned potential, ±0.4 kJ/mol):

{"conformer": "1", "shape": "H15-O1-C2-C3 44°; O1-C2-C3-O4 -79°; C2-C3-O4-N5 58°; C3-O4-N5-C6 124°; O4-N5-C6-S7 61°", "delta_e_kj_per_mol": 0.00}
{"conformer": "2", "shape": "H15-O1-C2-C3 42°; O1-C2-C3-O4 -78°; C2-C3-O4-N5 60°; C3-O4-N5-C6 120°; O4-N5-C6-S7 -75°", "delta_e_kj_per_mol": 8.15}
{"conformer": "3", "shape": "H15-O1-C2-C3 -71°; O1-C2-C3-O4 -178°; C2-C3-O4-N5 -74°; C3-O4-N5-C6 -127°; O4-N5-C6-S7 -58°", "delta_e_kj_per_mol": 9.02}
{"conformer": "4", "shape": "H15-O1-C2-C3 54°; O1-C2-C3-O4 -63°; C2-C3-O4-N5 177°; C3-O4-N5-C6 126°; O4-N5-C6-S7 -74°", "delta_e_kj_per_mol": 11.26}
{"conformer": "5", "shape": "H15-O1-C2-C3 -52°; O1-C2-C3-O4 63°; C2-C3-O4-N5 -178°; C3-O4-N5-C6 -129°; O4-N5-C6-S7 68°", "delta_e_kj_per_mol": 15.56}